**Isomers, calculated (gas phase, 298.15 K)**

C9H12O3 (±0.2 kcal/mol)

isomer,relative enthalpy (kcal/mol)
O=C[C@H](/C=C\C(=O)O)C1CCC1,0.2
O=C[C@H](/C=C/C(=O)O)C1CCC1,0.0

C15H17BrClN7 (±0.3 kcal/mol)

isomer,relative enthalpy (kcal/mol)
CN[C@H](CCl)c1nnc([C@H](C)c2cnc(C#N)nc2)cc1NCBr,3.4
CN[C@H](CCl)c1nnc([C@@H](C)c2cnc(C#N)nc2)cc1NCBr,0.0

C6H9N3O2 (±0.2 kcal/mol)

isomer,relative enthalpy (kcal/mol)
CONc1cc[nH]c1/C=N\O,0.0
CONc1cc[nH]c1/C=N/O,1.2

C3H7OP (±0.2 kcal/mol)

isomer,relative enthalpy (kcal/mol)
CP(C)C=O,2.6
C[P@H][C@@H]1CO1,29.5
C[P@H]CC=O,2.7
CO/C=C/P,26.0
C[P@H]C(C)=O,0.0
OC/C=C/P,21.1

C8H7NO3 (±0.5 kcal/mol)

isomer,relative enthalpy (kcal/mol)
C#CCCC(=O)OC(=O)CC#N,71.4
O=C(O)NC(=O)c1ccccc1,0.0
CC(=O)Oc1ncccc1C=O,33.2
COC(=O)c1cncc(C=O)c1,37.0
CC(=O)c1cnccc1C(=O)O,26.2
CC(=O)Oc1ccnc(C=O)c1,34.6

C18H31NO4S (±0.3 kcal/mol)

isomer,relative enthalpy (kcal/mol)
C=C[C@H](O)[C@H]1C[C@H](SCOCC)[C@@H](C(=O)C2(N)CCC2)[C@@H](CC)O1,2.0
C=C[C@H](O)[C@@H]1C[C@H](SCOCC)[C@H](C(=O)C2(N)CCC2)[C@@H](CC)O1,0.0
C=C[C@H](O)[C@H]1C[C@@H](SCOCC)[C@H](C(=O)C2(N)CCC2)[C@H](CC)O1,0.3
C=C[C@H](O)[C@H]1C[C@@H](SCOCC)[C@@H](C(=O)C2(N)CCC2)[C@@H](CC)O1,2.4

C7H14OS (±0.4 kcal/mol)

isomer,relative enthalpy (kcal/mol)
CC(C)[C@H]1C[C@H](S)CO1,9.3
CCO[C@H]1CCCCS1,7.7
CO[C@H]1CCCCCS1,16.0
CC(C)[C@H]1CO[C@@H](S)C1,9.0
CC(C)[C@H]1OSC[C@H]1C,17.6
CC[C@H]1C[C@@H](O)CCS1,0.0
CSC[C@H]1CCCOC1,12.5
CCO[C@H]1CCCSC1,8.9
OC[C@H]1CCCCCS1,6.9
OC[C@H]1CCCSCC1,8.7
CC[C@H]1C[C@H](SC)CO1,12.3
CCO[C@H]1CCC[C@H]1S,11.9

C11H16 (±0.2 kcal/mol)

isomer,relative enthalpy (kcal/mol)
C#C[C@H]1CCC=C[C@H]1C(C)C,0.6
C#C[C@H]1CCC=C[C@@H]1C(C)C,0.0